## Computed conformers (isolated molecules, atoms numbered as in the SMILES, hydrogens last, ±0.004 eV)

### CC[C@]12CCCC[C@]1([C@@H](O)c1ccncn1)OCC2

| conformer | shape | ΔE (eV) |
| --- | --- | --- |
| 1 | C1-C2-C3-C4 -54°; C7-C8-C9-O10 -80°; C8-C9-O10-H34 -29°; C8-C9-C11-C12 -93°; C2 on C3 axial; C19 on C3 equatorial; C9 on C8 axial; O17 on C8 equatorial; hydrogen bond O10-H···O17 1.85 Å | 0.000 |
| 2 | C1-C2-C3-C4 -57°; C7-C8-C9-O10 163°; C8-C9-O10-H34 98°; C8-C9-C11-C12 86°; C2 on C3 axial; C19 on C3 equatorial; C9 on C8 axial; O17 on C8 equatorial; hydrogen bond O10-H···N16 1.99 Å | 0.007 |
| 3 | C1-C2-C3-C4 -57°; C7-C8-C9-O10 -180°; C8-C9-O10-H34 178°; C8-C9-C11-C12 -73°; C2 on C3 axial; C19 on C3 equatorial; C9 on C8 axial; O17 on C8 equatorial | 0.032 |
| 4 | C1-C2-C3-C4 -56°; C7-C8-C9-O10 162°; C8-C9-O10-H34 169°; C8-C9-C11-C12 4°; C2 on C3 axial; C19 on C3 equatorial; C9 on C8 axial; O17 on C8 equatorial; hydrogen bond O10-H···N16 2.11 Å | 0.059 |

### CC[C@]12CCCC[C@@]1([C@H](O)c1ccncn1)OCC2

| conformer | shape | ΔE (eV) |
| --- | --- | --- |
| 1 | C1-C2-C3-C4 -53°; C7-C8-C9-O10 -59°; C8-C9-O10-H34 -114°; C8-C9-C11-C12 -74°; C2 on C3 axial; C19 on C3 equatorial; C9 on C8 equatorial; O17 on C8 axial; hydrogen bond O10-H···N16 2.02 Å | 0.000 |
| 2 | C1-C2-C3-C4 -59°; C7-C8-C9-O10 -71°; C8-C9-O10-H34 -133°; C8-C9-C11-C12 -59°; C2 on C3 equatorial; C19 on C3 axial; C9 on C8 axial; O17 on C8 equatorial; hydrogen bond O10-H···N16 1.91 Å | 0.045 |
| 3 | C1-C2-C3-C4 58°; C7-C8-C9-O10 178°; C8-C9-O10-H34 -97°; C8-C9-C11-C12 -86°; C2 on C3 axial; C19 on C3 axial; C9 on C8 equatorial; O17 on C8 axial; hydrogen bond O10-H···N16 1.98 Å | 0.054 |
| 4 | C1-C2-C3-C4 -58°; C7-C8-C9-O10 -57°; C8-C9-O10-H34 -119°; C8-C9-C11-C12 -69°; hydrogen bond O10-H···N16 2.00 Å | 0.120 |
| 5 | C1-C2-C3-C4 -58°; C7-C8-C9-O10 178°; C8-C9-O10-H34 -91°; C8-C9-C11-C12 -88°; hydrogen bond O10-H···N16 2.04 Å | 0.149 |